Bond lengths and angles (calculated, isolated molecules, atoms numbered as in the SMILES, hydrogens last)

**CN(C)CSCC1CCC1**

bond	length (Å)
C1-N2	1.452
N2-C3	1.453
N2-C4	1.448
C4-S5	1.807
S5-C6	1.809
C6-C7	1.511
C7-C8	1.548
C8-C9	1.544
C9-C10	1.543
C10-C7	1.549

angle	value (degrees)
C1-N2-C3	110.5
C1-N2-C4	111.7
C3-N2-C4	110.0
N2-C4-S5	113.9
C4-S5-C6	100.6
S5-C6-C7	115.5
C6-C7-C8	117.2
C6-C7-C10	119.9
C8-C7-C10	87.8
C7-C8-C9	88.3
C8-C9-C10	88.1
C9-C10-C7	88.3

**CN(C)CSCCCl**

bond	length (Å)
C1-N2	1.453
N2-C3	1.455
N2-C4	1.450
C4-S5	1.803
S5-C6	1.807
C6-C7	1.513
C7-Cl8	1.793

angle	value (degrees)
C1-N2-C3	110.2
C1-N2-C4	111.4
C3-N2-C4	109.7
N2-C4-S5	114.8
C4-S5-C6	100.3
S5-C6-C7	112.1
C6-C7-Cl8	109.8

**CN(C)CSCCF**

bond	length (Å)
C1-N2	1.450
N2-C3	1.452
N2-C4	1.432
C4-S5	1.850
S5-C6	1.808
C6-C7	1.510
C7-F8	1.390

angle	value (degrees)
C1-N2-C3	111.4
C1-N2-C4	113.4
C3-N2-C4	112.5
N2-C4-S5	117.1
C4-S5-C6	100.7
S5-C6-C7	110.7
C6-C7-F8	109.4

**CN(C)CSCCN**

bond	length (Å)
C1-N2	1.455
N2-C3	1.453
N2-C4	1.455
C4-S5	1.805
S5-C6	1.812
C6-C7	1.517
C7-N8	1.458

angle	value (degrees)
C1-N2-C3	110.6
C1-N2-C4	109.4
C3-N2-C4	111.1
N2-C4-S5	114.9
C4-S5-C6	102.9
S5-C6-C7	116.4
C6-C7-N8	110.9

**CN(C)CSCF**

bond	length (Å)
C1-N2	1.454
N2-C3	1.453
N2-C4	1.446
C4-S5	1.811
S5-C6	1.780
C6-F7	1.387

angle	value (degrees)
C1-N2-C3	110.5
C1-N2-C4	110.2
C3-N2-C4	111.4
N2-C4-S5	113.2
C4-S5-C6	97.9
S5-C6-F7	112.1

**CN(C)CSCO**

bond	length (Å)
C1-N2	1.458
N2-C3	1.457
N2-C4	1.461
C4-S5	1.802
S5-C6	1.814
C6-O7	1.398

angle	value (degrees)
C1-N2-C3	110.2
C1-N2-C4	111.0
C3-N2-C4	109.6
N2-C4-S5	113.2
C4-S5-C6	96.7
S5-C6-O7	114.0